## Effects of one substituent, computed (isolated molecules, 298.15 K, ±0.02 eV)

### Bond dissociation enthalpy

substituent: molecule | product | bond dissociation enthalpy (eV)
phenyl: CC(=O)NCS(=O)(=O)NCc1ccccc1 | CC(=O)NCS(=O)(=O)N[CH]c1ccccc1 + [H] | 3.628
methoxycarbonyl: COC(=O)CNS(=O)(=O)CNC(C)=O | COC(=O)[CH]NS(=O)(=O)CNC(C)=O + [H] | 3.743
acetyl: CC(=O)CNS(=O)(=O)CNC(C)=O | CC(=O)[CH]NS(=O)(=O)CNC(C)=O + [H] | 3.688
tert-butyl: CC(=O)NCS(=O)(=O)NCC(C)(C)C | CC(=O)NCS(=O)(=O)N[CH]C(C)(C)C + [H] | 4.143
acetoxy: CC(=O)NCS(=O)(=O)NCOC(C)=O | CC(=O)NCS(=O)(=O)N[CH]OC(C)=O + [H] | 4.295

amino: COC(=O)CNc1cccc(N)c1 | COC(=O)[CH]Nc1cccc(N)c1 + [H] | 3.412
trifluoromethyl: COC(=O)CNc1cccc(C(F)(F)F)c1 | COC(=O)[CH]Nc1cccc(C(F)(F)F)c1 + [H] | 3.479
H: COC(=O)CNc1ccccc1 | COC(=O)[CH]Nc1ccccc1 + [H] | 3.424
acetoxy: COC(=O)CNc1cccc(OC(C)=O)c1 | COC(=O)[CH]Nc1cccc(OC(C)=O)c1 + [H] | 3.451
methylthio: COC(=O)CNc1cccc(SC)c1 | COC(=O)[CH]Nc1cccc(SC)c1 + [H] | 3.432

### Deprotonation enthalpy

substituent: molecule | product | deprotonation enthalpy (eV)
formyl: O=CCC(=O)C(F)(F)F | O=C[CH-]C(=O)C(F)(F)F | 13.910
methoxymethyl: COCCC(=O)C(F)(F)F | COC[CH-]C(=O)C(F)(F)F | 14.924
carboxy: O=C(O)CC(=O)C(F)(F)F | O=C(O)[CH-]C(=O)C(F)(F)F | 13.618
phenoxy: O=C(COc1ccccc1)C(F)(F)F | O=C([CH-]Oc1ccccc1)C(F)(F)F | 14.635
cyano: N#CCC(=O)C(F)(F)F | N#C[CH-]C(=O)C(F)(F)F | 13.869